## Conformers of O=C[C@H]1CS[C@@H]2CN(C(=O)c3c[nH]c(S)n3)CN[C@H]12, computed (gas phase, atoms numbered as in the SMILES, hydrogens last, ±0.4 kJ/mol)

{"conformer": "1", "shape": "O1-C2-C3-C4 -134°; C7-N8-C9-O10 -150°; N8-C9-C11-C12 -175°; N13-C14-S15-H29 97°", "relative_energy_kj_per_mol": 0.0}
{"conformer": "2", "shape": "O1-C2-C3-C4 0°; C7-N8-C9-O10 150°; N8-C9-C11-C12 175°; N13-C14-S15-H29 -174°", "relative_energy_kj_per_mol": 7.5}
{"conformer": "3", "shape": "O1-C2-C3-C4 2°; C7-N8-C9-O10 -5°; N8-C9-C11-C12 -171°; N13-C14-S15-H29 -172°", "relative_energy_kj_per_mol": 8.9}
{"conformer": "4", "shape": "O1-C2-C3-C4 -1°; C7-N8-C9-O10 167°; N8-C9-C11-C12 -168°; N13-C14-S15-H29 108°", "relative_energy_kj_per_mol": 8.9}
{"conformer": "5", "shape": "O1-C2-C3-C4 -142°; C7-N8-C9-O10 0°; N8-C9-C11-C12 -167°; N13-C14-S15-H29 167°", "relative_energy_kj_per_mol": 17.3}